Calculated geometry and vibrations (isolated molecules, Å, at the energy minimum)

CC(=O)Nc1ccnc(OC(F)(F)F)c1, C8H7F3N2O2

Harmonic vibrations (cm^-1): 26, 32, 52, 78, 92, 98, 163, 213, 256, 268, 340, 357, 404, 433, 476, 533, 539, 541, 605, 625, 663, 666, 681, 725, 747, 824, 828, 895, 905, 968, 981, 999, 1010, 1042, 1059, 1140, 1197, 1241, 1251, 1257, 1270, 1279, 1322, 1367, 1405, 1451, 1477, 1497, 1514, 1554, 1643, 1660, 1781, 3054, 3128, 3174, 3184, 3200, 3273, 3637
Zero-point energy: 95.9 kcal/mol
Entropy at 298.15 K (vibrations below 60 cm^-1 counted as 60): 491.3 J/(mol K)
Rotational constants (GHz): 1.381, 0.284, 0.246

22
CC(=O)Nc1ccnc(OC(F)(F)F)c1 C8H7F3N2O2
C 1.45 -0.84 -0.77
H -0.16 -2.68 -0.26
C 0.19 -0.68 -0.17
C -0.23 0.61 0.15
N 1.85 1.52 -0.70
F 1.23 4.18 -1.31
C -2.34 -3.32 0.75
C 0.66 1.64 -0.14
H -3.42 -3.30 0.84
N -0.58 -1.82 0.05
F 2.11 3.96 0.64
H -2.05 -3.93 -0.11
O -2.44 -0.95 1.04
C 0.97 3.99 -0.02
H -1.92 -3.78 1.65
F 0.26 5.02 0.41
C 2.22 0.27 -1.00
H 3.20 0.17 -1.46
O 0.20 2.89 0.20
H 1.81 -1.83 -1.03
C -1.83 -1.91 0.63
H -1.18 0.81 0.61

C[P@@](CB(O)O)[C@@H]1CCC[C@](O)(F)CC1, C9H19BFO3P

Harmonic vibrations (cm^-1): 27, 43, 51, 83, 95, 127, 159, 190, 206, 226, 245, 260, 272, 283, 313, 341, 349, 354, 409, 439, 459, 482, 509, 513, 544, 560, 601, 629, 671, 705, 724, 738, 772, 817, 827, 848, 879, 908, 912, 919, 934, 987, 1014, 1037, 1040, 1056, 1072, 1076, 1087, 1125, 1148, 1158, 1163, 1200, 1228, 1252, 1263, 1272, 1318, 1325, 1349, 1358, 1366, 1375, 1391, 1396, 1409, 1417, 1450, 1455, 1474, 1476, 1476, 1487, 1498, 1507, 1512, 3003, 3016, 3027, 3035, 3040, 3043, 3045, 3052, 3055, 3084, 3089, 3092, 3094, 3107, 3123, 3131, 3819, 3844, 3894
Zero-point energy: 180.5 kcal/mol
Entropy at 298.15 K (vibrations below 60 cm^-1 counted as 60): 541.3 J/(mol K)
Rotational constants (GHz): 1.018, 0.275, 0.259

34
C[P@@](CB(O)O)[C@@H]1CCC[C@](O)(F)CC1 C9H19BFO3P
H -1.45 -4.53 0.09
H 0.38 -3.31 0.08
F -1.43 -2.79 1.85
P 0.87 1.46 1.14
C -1.58 -2.65 0.47
H -0.26 -2.26 -1.16
H 3.05 2.42 -2.53
H 3.16 1.87 1.77
C 0.95 2.96 0.03
H 1.63 -1.43 0.51
B 1.50 2.69 -1.41
H -2.91 -1.64 -0.82
H -0.04 3.41 0.02
O 2.85 2.59 -1.61
C -0.19 -2.39 -0.08
C 0.56 -1.23 0.57
H 2.78 0.15 1.86
C 2.65 1.05 1.26
C -2.20 -0.16 0.56
H -0.23 2.57 -2.31
H -1.33 1.49 -0.51
H 1.60 3.66 0.56
H -1.37 -0.00 -1.42
H 3.12 0.91 0.28
O -2.11 -3.83 -0.02
H -1.83 -0.09 1.58
H -3.10 0.46 0.52
H 0.90 0.22 -0.97
C -1.17 0.41 -0.42
C 0.30 0.15 -0.05
H 0.31 -1.21 1.64
C -2.62 -1.58 0.23
O 0.70 2.50 -2.51
H -3.49 -1.87 0.82

C[P@@](CB(O)O)[C@H]1CCC[C@](O)(F)CC1, C9H19BFO3P

Harmonic vibrations (cm^-1): 34, 43, 55, 75, 98, 121, 162, 188, 204, 212, 243, 254, 270, 286, 309, 330, 357, 369, 411, 441, 466, 487, 504, 512, 544, 590, 596, 644, 677, 716, 731, 738, 798, 818, 833, 858, 890, 895, 904, 928, 951, 994, 1028, 1032, 1046, 1058, 1066, 1073, 1082, 1108, 1138, 1144, 1156, 1192, 1232, 1242, 1266, 1280, 1323, 1336, 1349, 1360, 1369, 1370, 1392, 1398, 1408, 1411, 1442, 1453, 1471, 1475, 1483, 1493, 1500, 1509, 1513, 2998, 3014, 3026, 3028, 3034, 3038, 3046, 3053, 3067, 3072, 3086, 3091, 3092, 3109, 3116, 3130, 3812, 3814, 3848
Zero-point energy: 180.4 kcal/mol
Entropy at 298.15 K (vibrations below 60 cm^-1 counted as 60): 542.4 J/(mol K)
Rotational constants (GHz): 0.730, 0.343, 0.269

34
C[P@@](CB(O)O)[C@H]1CCC[C@](O)(F)CC1 C9H19BFO3P
O 3.31 -0.19 1.16
C 1.50 -2.02 1.38
H 1.03 0.55 -0.50
C -1.50 1.86 0.23
C -1.85 0.37 0.37
H -2.31 0.20 1.34
H -2.20 2.44 0.82
H 2.73 0.25 1.79
H -1.23 -2.72 2.15
H 4.28 -1.62 -0.48
C -0.67 -0.60 0.21
F -0.93 2.19 -3.45
C -1.60 2.36 -1.21
B 2.81 -1.40 0.76
C -0.29 0.35 -2.17
H 1.80 -2.48 2.34
O 0.64 2.56 -1.87
C -0.52 1.85 -2.15
C 0.33 -0.20 -0.89
H 1.09 -2.83 0.76
C -0.95 -1.84 2.74
H -2.56 2.06 -1.63
H -0.50 2.06 0.64
H -1.07 -1.59 -0.04
H -1.85 -1.28 3.00
P 0.23 -0.77 1.82
H -2.61 0.13 -0.37
H 0.38 0.16 -3.01
H -1.23 -0.15 -2.41
H 1.35 2.21 -2.42
H -0.49 -2.17 3.66
H 0.93 -1.08 -1.14
O 3.49 -2.09 -0.20
H -1.54 3.45 -1.24

CO/C=C/[C@@H](C=O)C(F)F, C6H8F2O2

Harmonic vibrations (cm^-1): 54, 57, 82, 88, 162, 176, 252, 284, 307, 321, 359, 436, 512, 609, 675, 730, 824, 880, 968, 973, 984, 1058, 1116, 1154, 1182, 1184, 1203, 1238, 1281, 1299, 1335, 1384, 1394, 1417, 1430, 1478, 1504, 1516, 1706, 1780, 2943, 3027, 3033, 3097, 3129, 3168, 3190, 3212
Zero-point energy: 86.1 kcal/mol
Entropy at 298.15 K (vibrations below 60 cm^-1 counted as 60): 432.3 J/(mol K)
Rotational constants (GHz): 1.848, 0.756, 0.642

18
CO/C=C/[C@@H](C=O)C(F)F C6H8F2O2
C 1.45 1.76 -0.33
H 1.93 2.62 0.13
C -1.44 -0.31 -0.35
H -0.48 1.89 0.52
O 1.83 1.44 2.39
H -2.16 0.49 -0.26
H -0.74 -2.85 -0.05
F 2.41 0.83 -0.57
H -1.79 -3.34 -1.39
H 0.06 0.52 2.61
F 0.95 2.14 -1.54
C -1.17 -2.55 -1.00
C -0.15 -0.15 -0.01
C 0.79 1.03 1.96
H -0.37 -2.31 -1.70
O -2.02 -1.43 -0.82
C 0.34 1.17 0.51
H 0.57 -0.94 -0.11

CCO[C@@]1(C[C@@H]2[C@H](O)OCC[C@@H]2Br)SCN[C@H]2CCNC[C@H]21, C15H27BrN2O3S

Harmonic vibrations (cm^-1): 27, 35, 50, 65, 76, 91, 102, 121, 140, 158, 163, 195, 211, 218, 236, 255, 260, 269, 291, 305, 313, 326, 344, 359, 385, 389, 402, 459, 462, 472, 520, 550, 553, 578, 605, 645, 649, 663, 676, 722, 751, 796, 821, 827, 834, 848, 860, 868, 892, 907, 920, 943, 960, 964, 983, 991, 1014, 1029, 1044, 1056, 1070, 1083, 1109, 1112, 1122, 1131, 1139, 1143, 1154, 1166, 1174, 1180, 1187, 1193, 1206, 1221, 1239, 1250, 1264, 1273, 1291, 1299, 1307, 1310, 1323, 1335, 1341, 1355, 1361, 1370, 1374, 1378, 1382, 1391, 1392, 1400, 1402, 1409, 1423, 1428, 1429, 1472, 1472, 1485, 1488, 1491, 1494, 1496, 1497, 1502, 1508, 1509, 1525, 1536, 2985, 2991, 3017, 3023, 3031, 3043, 3044, 3046, 3049, 3063, 3064, 3066, 3066, 3078, 3084, 3087, 3090, 3101, 3107, 3116, 3123, 3126, 3130, 3131, 3493, 3524, 3584
Zero-point energy: 268.0 kcal/mol
Entropy at 298.15 K (vibrations below 60 cm^-1 counted as 60): 642.0 J/(mol K)
Rotational constants (GHz): 0.287, 0.152, 0.142

49
CCO[C@@]1(C[C@@H]2[C@H](O)OCC[C@@H]2Br)SCN[C@H]2CCNC[C@H]21 C15H27BrN2O3S
H -3.59 0.91 2.85
H 0.96 -3.97 -3.28
C 0.94 -0.33 -0.88
H -4.27 2.72 1.23
H -0.60 -2.41 0.38
H -0.50 1.55 2.63
C -1.85 0.28 1.79
H 2.51 2.57 2.67
H -1.62 -0.22 -0.26
O 0.90 -3.28 -1.34
H 2.79 0.39 1.50
H -1.99 -0.79 1.93
H -0.95 1.96 -1.15
H -0.86 -2.96 -2.36
C 2.90 2.54 1.66
C 0.77 -1.20 -3.24
H 0.07 -1.62 -3.96
C -1.14 0.48 0.43
O 1.04 1.31 0.91
H 2.47 -4.04 -2.35
H 2.77 -1.62 -2.54
C -3.23 0.92 1.82
C 2.46 1.28 0.96
H 2.43 -2.23 -4.15
C -1.34 1.90 -0.13
H -0.47 -1.10 3.80
H -0.76 2.62 0.46
C -0.29 -2.53 -1.52
C 0.07 -1.08 -1.89
H 3.99 2.59 1.70
C 1.60 -3.43 -2.57
C -0.02 -0.31 3.20
O -1.09 -2.68 -0.41
C -3.25 2.33 1.24
C 2.00 -2.09 -3.16
H -3.29 1.78 -0.72
H -2.65 3.00 1.85
H -0.87 -0.54 -2.05
H 1.25 0.59 -1.37
Br 1.21 0.54 -4.02
H 2.87 1.24 -0.05
N -2.72 2.37 -0.12
N -0.99 0.70 2.90
H -3.91 0.30 1.23
H 0.81 0.13 3.75
H 2.54 3.42 1.12
H 1.85 -0.91 -0.69
S 0.69 -1.19 1.72
C 0.37 0.13 0.48